Calculated bond dissociation enthalpies (isolated molecules, 298.15 K, ±0.5 kcal/mol):

**CS(=O)(=O)c1coc(S)n1**

| bond | radicals formed | bond dissociation enthalpy (kcal/mol) |
| --- | --- | --- |
| C-H | CS(=O)(=O)c1[c]oc(S)n1 + [H] (hydrogen atom) | 124.1 |
| C-H | [CH2]S(=O)(=O)c1coc(S)n1 + [H] (hydrogen atom) | 104.9 |
| C-S | CS(=O)(=O)c1co[c]n1 + [SH] (sulfanyl radical) | 94.8 |
| C-S | C[S](=O)=O + Sc1n[c]co1 | 86.1 |
| S-H | CS(=O)(=O)c1coc([S])n1 + [H] (hydrogen atom) | 82.0 |
| C-S | [CH3] (methyl radical) + O=[S](=O)c1coc(S)n1 | 74.2 |

**CS(=O)(=O)c1nc(C#N)co1**

| bond | radicals formed | bond dissociation enthalpy (kcal/mol) |
| --- | --- | --- |
| C-C | CS(=O)(=O)c1n[c]co1 + [C]#N | 136.1 |
| C-H | CS(=O)(=O)c1nc(C#N)[c]o1 + [H] (hydrogen atom) | 123.5 |
| C-H | [CH2]S(=O)(=O)c1nc(C#N)co1 + [H] (hydrogen atom) | 105.4 |
| C-S | C[S](=O)=O + N#Cc1co[c]n1 | 80.4 |
| C-S | [CH3] (methyl radical) + N#Cc1coc([S](=O)=O)n1 | 77.2 |

**CS(=O)(=O)c1nc(C(=O)O)co1**

| bond | radicals formed | bond dissociation enthalpy (kcal/mol) |
| --- | --- | --- |
| C-H | CS(=O)(=O)c1nc(C(=O)O)[c]o1 + [H] (hydrogen atom) | 123.2 |
| O-H | CS(=O)(=O)c1nc(C([O])=O)co1 + [H] (hydrogen atom) | 111.4 |
| C-C | CS(=O)(=O)c1n[c]co1 + O=[C]O | 110.8 |
| C-O | CS(=O)(=O)c1nc([C]=O)co1 + [OH] (hydroxyl radical) | 109.7 |
| C-H | [CH2]S(=O)(=O)c1nc(C(=O)O)co1 + [H] (hydrogen atom) | 105.3 |
| C-S | C[S](=O)=O + O=C(O)c1co[c]n1 | 80.5 |
| C-S | [CH3] (methyl radical) + O=C(O)c1coc([S](=O)=O)n1 | 76.8 |

**CS(=O)(=O)c1nc(C(N)=O)co1**

| bond | radicals formed | bond dissociation enthalpy (kcal/mol) |
| --- | --- | --- |
| C-H | CS(=O)(=O)c1nc(C(N)=O)[c]o1 + [H] (hydrogen atom) | 123.6 |
| N-H | CS(=O)(=O)c1nc(C([NH])=O)co1 + [H] (hydrogen atom) | 115.3 |
| C-C | CS(=O)(=O)c1n[c]co1 + N[C]=O | 109.6 |
| C-H | [CH2]S(=O)(=O)c1nc(C(N)=O)co1 + [H] (hydrogen atom) | 105.4 |
| C-N | CS(=O)(=O)c1nc([C]=O)co1 + [NH2] (amino radical) | 103.3 |
| C-S | C[S](=O)=O + NC(=O)c1co[c]n1 | 79.8 |
| C-S | [CH3] (methyl radical) + NC(=O)c1coc([S](=O)=O)n1 | 76.1 |

**CS(=O)(=O)c1nc(C2CC2)co1**

| bond | radicals formed | bond dissociation enthalpy (kcal/mol) |
| --- | --- | --- |
| C-C | CS(=O)(=O)c1n[c]co1 + [CH]1CC1 | 122.4 |
| C-H | CS(=O)(=O)c1nc(C2CC2)[c]o1 + [H] (hydrogen atom) | 122.3 |
| C-H | CS(=O)(=O)c1nc(C2[CH]C2)co1 + [H] (hydrogen atom) | 109.2 |
| C-H | [CH2]S(=O)(=O)c1nc(C2CC2)co1 + [H] (hydrogen atom) | 105.1 |
| C-H | CS(=O)(=O)c1nc([C]2CC2)co1 + [H] (hydrogen atom) | 101.2 |
| C-S | C[S](=O)=O + [c]1nc(C2CC2)co1 | 80.7 |
| C-S | [CH3] (methyl radical) + O=[S](=O)c1nc(C2CC2)co1 | 74.2 |

**CS(=O)(=O)c1nc(CN)co1**

| bond | radicals formed | bond dissociation enthalpy (kcal/mol) |
| --- | --- | --- |
| C-H | CS(=O)(=O)c1nc(CN)[c]o1 + [H] (hydrogen atom) | 122.2 |
| C-H | [CH2]S(=O)(=O)c1nc(CN)co1 + [H] (hydrogen atom) | 105.1 |
| C-C | CS(=O)(=O)c1n[c]co1 + [CH2]N | 104.6 |
| N-H | CS(=O)(=O)c1nc(C[NH])co1 + [H] (hydrogen atom) | 100.2 |
| C-H | CS(=O)(=O)c1nc([CH]N)co1 + [H] (hydrogen atom) | 81.5 |
| C-S | C[S](=O)=O + NCc1co[c]n1 | 80.5 |
| C-N | [CH2]c1coc(S(C)(=O)=O)n1 + [NH2] (amino radical) | 75.1 |
| C-S | [CH3] (methyl radical) + NCc1coc([S](=O)=O)n1 | 75.1 |

**CS(=O)(=O)c1nc(CO)co1**

| bond | radicals formed | bond dissociation enthalpy (kcal/mol) |
| --- | --- | --- |
| C-H | CS(=O)(=O)c1nc(CO)[c]o1 + [H] (hydrogen atom) | 122.5 |
| C-C | CS(=O)(=O)c1n[c]co1 + [CH2]O | 107.6 |
| O-H | CS(=O)(=O)c1nc(C[O])co1 + [H] (hydrogen atom) | 105.8 |
| C-H | [CH2]S(=O)(=O)c1nc(CO)co1 + [H] (hydrogen atom) | 105.2 |
| C-H | CS(=O)(=O)c1nc([CH]O)co1 + [H] (hydrogen atom) | 83.6 |
| C-O | [CH2]c1coc(S(C)(=O)=O)n1 + [OH] (hydroxyl radical) | 82.4 |
| C-S | C[S](=O)=O + OCc1co[c]n1 | 80.2 |
| C-S | [CH3] (methyl radical) + O=[S](=O)c1nc(CO)co1 | 74.4 |